## Conformers, calculated (gas phase, atoms numbered as in the SMILES, hydrogens last, ±0.1 kcal/mol)

### OB(O)OB(O)c1cccc2scnc12

conformer: shape | relative energy (kcal/mol)
1: H16-O1-B2-O3 0°; O1-B2-O3-H17 180°; O1-B2-O4-B5 -180°; B2-O4-B5-O6 0°; O4-B5-O6-H18 180°; hydrogen bond O3-H···O6 1.95 Å; hydrogen bond O6-H···N14 1.91 Å | 0.00
2: H16-O1-B2-O3 175°; O1-B2-O3-H17 -1°; O1-B2-O4-B5 45°; B2-O4-B5-O6 179°; O4-B5-O6-H18 -1°; hydrogen bond O1-H···N14 1.81 Å | 6.95
3: H16-O1-B2-O3 -178°; O1-B2-O3-H17 180°; O1-B2-O4-B5 -177°; B2-O4-B5-O6 -4°; O4-B5-O6-H18 176°; hydrogen bond O3-H···O6 2.00 Å | 10.30
4: H16-O1-B2-O3 -180°; O1-B2-O3-H17 180°; O1-B2-O4-B5 -146°; B2-O4-B5-O6 -169°; O4-B5-O6-H18 -175° | 11.31

### OB(O)OB(O)c1ccncc1

1: H13-O1-B2-O3 -180°; O1-B2-O3-H14 0°; O1-B2-O4-B5 -180°; B2-O4-B5-O6 0°; O4-B5-O6-H15 0°; hydrogen bond O6-H···O3 1.96 Å | 0.00
2: H13-O1-B2-O3 180°; O1-B2-O3-H14 0°; O1-B2-O4-B5 1°; B2-O4-B5-O6 1°; O4-B5-O6-H15 -179°; hydrogen bond O1-H···O6 1.99 Å | 2.37
3: H13-O1-B2-O3 0°; O1-B2-O3-H14 0°; O1-B2-O4-B5 180°; B2-O4-B5-O6 0°; O4-B5-O6-H15 0°; hydrogen bond O6-H···O3 1.99 Å | 4.30
4: H13-O1-B2-O3 -180°; O1-B2-O3-H14 -1°; O1-B2-O4-B5 146°; B2-O4-B5-O6 -22°; O4-B5-O6-H15 179° | 5.20
5: H13-O1-B2-O3 -175°; O1-B2-O3-H14 -179°; O1-B2-O4-B5 -13°; B2-O4-B5-O6 152°; O4-B5-O6-H15 -2° | 5.89

19
OB(O)OB(O)c1ccncc1 conformer 1, 0.00 kcal/mol
O 1.490 3.433 1.363
B 1.661 2.091 1.230
O 2.800 1.516 1.730
O 0.722 1.317 0.610
B 0.743 -0.049 0.400
O 1.752 -0.848 0.815
C -0.464 -0.696 -0.355
C -1.544 0.061 -0.812
C -2.586 -0.566 -1.483
N -2.625 -1.879 -1.726
C -1.593 -2.605 -1.288
C -0.506 -2.068 -0.609
H 0.663 3.734 0.986
H 3.383 2.155 2.140
H 2.448 -0.357 1.265
H -1.572 1.129 -0.648
H -3.429 0.008 -1.845
H -1.641 -3.667 -1.493
H 0.300 -2.708 -0.280

19
OB(O)OB(O)c1ccncc1 conformer 2, 2.37 kcal/mol
O -0.669 -3.696 -0.340
B -0.751 -2.674 -1.233
O -1.145 -2.910 -2.510
O -0.453 -1.357 -0.930
B -0.028 -0.821 0.239
O 0.170 -1.652 1.312
C 0.212 0.726 0.314
C -0.110 1.538 -0.776
C 0.097 2.909 -0.696
N 0.601 3.521 0.379
C 0.913 2.749 1.422
C 0.738 1.371 1.435
H -0.372 -3.395 0.524
H -1.337 -3.838 -2.649
H 0.453 -1.202 2.108
H -0.519 1.099 -1.676
H -0.149 3.551 -1.532
H 1.323 3.257 2.285
H 1.026 0.825 2.326

19
OB(O)OB(O)c1ccncc1 conformer 3, 4.30 kcal/mol
O 2.588 -1.914 -2.120
B 1.761 -0.835 -2.111
O 1.627 0.058 -3.154
O 1.023 -0.637 -0.988
B 0.118 0.359 -0.688
O -0.186 1.371 -1.534
C -0.591 0.302 0.704
C -0.298 -0.697 1.634
C -0.960 -0.711 2.855
N -1.882 0.189 3.207
C -2.163 1.146 2.318
C -1.553 1.244 1.074
H 3.097 -2.043 -2.919
H 2.165 -0.115 -3.925
H 0.298 1.310 -2.364
H 0.438 -1.456 1.406
H -0.743 -1.478 3.588
H -2.914 1.865 2.619
H -1.824 2.043 0.398

19
OB(O)OB(O)c1ccncc1 conformer 4, 5.20 kcal/mol
O -3.682 1.708 -0.071
B -2.936 0.580 -0.255
O -3.522 -0.549 -0.727
O -1.582 0.608 -0.026
B -0.745 -0.355 0.450
O -1.269 -1.366 1.190
C 0.792 -0.212 0.153
C 1.253 0.734 -0.765
C 2.614 0.838 -1.023
N 3.541 0.079 -0.431
C 3.105 -0.823 0.452
C 1.764 -1.003 0.767
H -3.158 2.436 0.262
H -4.462 -0.428 -0.869
H -0.621 -2.011 1.473
H 0.554 1.382 -1.275
H 2.983 1.564 -1.736
H 3.866 -1.428 0.928
H 1.504 -1.755 1.502

### OB(O)OB(O)n1ncnn1

1: H12-O1-B2-O3 180°; O1-B2-O3-H13 0°; O1-B2-O4-B5 1°; B2-O4-B5-O6 179°; O4-B5-O6-H14 0°; hydrogen bond O1-H···N11 1.87 Å | 0.00
2: H12-O1-B2-O3 180°; O1-B2-O3-H13 0°; O1-B2-O4-B5 -180°; B2-O4-B5-O6 0°; O4-B5-O6-H14 0°; hydrogen bond O6-H···O3 2.01 Å | 0.31
3: H12-O1-B2-O3 178°; O1-B2-O3-H13 -6°; O1-B2-O4-B5 137°; B2-O4-B5-O6 151°; O4-B5-O6-H14 -5° | 2.63
4: H12-O1-B2-O3 0°; O1-B2-O3-H13 0°; O1-B2-O4-B5 0°; B2-O4-B5-O6 0°; O4-B5-O6-H14 0°; hydrogen bond O6-H···O1 2.01 Å | 5.12
5: H12-O1-B2-O3 0°; O1-B2-O3-H13 0°; O1-B2-O4-B5 1°; B2-O4-B5-O6 0°; O4-B5-O6-H14 0°; hydrogen bond O6-H···O1 2.01 Å | 5.20

15
OB(O)OB(O)n1ncnn1 conformer 1, 0.00 kcal/mol
O -0.066 1.594 -1.768
B -0.160 0.309 -2.160
O -0.290 -0.017 -3.472
O -0.134 -0.786 -1.305
B -0.051 -1.184 -0.034
O -0.080 -2.475 0.337
N 0.083 -0.227 1.106
N 0.167 -0.590 2.387
C 0.264 0.572 2.998
N 0.242 1.622 2.140
N 0.128 1.100 0.959
H 0.018 1.690 -0.807
H -0.302 0.768 -4.022
H -0.171 -3.054 -0.422
H 0.352 0.677 4.063

15
OB(O)OB(O)n1ncnn1 conformer 2, 0.31 kcal/mol
O 2.635 -1.395 1.463
B 1.455 -0.736 1.545
O 0.949 -0.389 2.768
O 0.753 -0.407 0.414
B -0.433 0.256 0.344
O -1.163 0.719 1.365
N -0.958 0.483 -1.018
N -0.344 0.075 -2.137
C -1.172 0.498 -3.066
N -2.256 1.141 -2.555
N -2.107 1.123 -1.267
H 2.885 -1.583 0.557
H 1.513 -0.663 3.493
H -0.746 0.527 2.213
H -1.010 0.351 -4.118

15
OB(O)OB(O)n1ncnn1 conformer 3, 2.63 kcal/mol
O -1.177 -0.204 -2.627
B -1.050 0.455 -1.447
O -0.558 1.716 -1.400
O -1.529 -0.100 -0.272
B -0.971 -0.162 0.950
O -1.657 -0.204 2.103
N 0.503 -0.263 1.050
N 1.278 -0.436 -0.028
C 2.479 -0.476 0.506
N 2.456 -0.333 1.857
N 1.206 -0.203 2.184
H -1.512 -1.094 -2.522
H -0.249 2.015 -2.256
H -2.601 -0.103 1.966
H 3.380 -0.608 -0.063

15
OB(O)OB(O)n1ncnn1 conformer 4, 5.12 kcal/mol
O -0.735 1.540 2.278
B -1.427 1.322 1.108
O -2.646 1.831 0.811
O -0.845 0.528 0.162
B 0.359 -0.095 0.211
O 1.251 -0.065 1.211
N 0.722 -0.893 -0.979
N 1.884 -1.541 -1.122
C 1.745 -2.080 -2.313
N 0.550 -1.785 -2.890
N -0.082 -1.037 -2.041
H -1.167 2.099 2.923
H -3.044 2.387 1.479
H 0.938 0.477 1.943
H 2.497 -2.689 -2.780

### OB(O)O[C@@H](Oc1cnon1)c1conn1

1: H17-O1-B2-O3 7°; O1-B2-O3-H18 -176°; O1-B2-O4-C5 18°; B2-O4-C5-O6 122°; O4-C5-O6-C7 -70° | 0.00
2: H17-O1-B2-O3 -164°; O1-B2-O3-H18 6°; O1-B2-O4-C5 26°; B2-O4-C5-O6 159°; O4-C5-O6-C7 -68°; hydrogen bond O1-H···N16 2.00 Å | 4.16
3: H17-O1-B2-O3 2°; O1-B2-O3-H18 8°; O1-B2-O4-C5 -169°; B2-O4-C5-O6 123°; O4-C5-O6-C7 -68° | 4.33
4: H17-O1-B2-O3 2°; O1-B2-O3-H18 10°; O1-B2-O4-C5 -166°; B2-O4-C5-O6 124°; O4-C5-O6-C7 -68° | 5.36
5: H17-O1-B2-O3 1°; O1-B2-O3-H18 -4°; O1-B2-O4-C5 175°; B2-O4-C5-O6 144°; O4-C5-O6-C7 59° | 6.41